Conformers, computed (isolated molecules, atoms numbered as in the SMILES, hydrogens last, ±0.1 kcal/mol)

CC[C@H]1CCC[C@H](OC)[C@@](C)(/C=N/O)C[C@H]1[C@H](O)c1nn[nH]n1

conformer: shape | relative energy (kcal/mol)
- 1: C1-C2-C3-C4 55°; C6-C7-O8-C9 69°; C7-C10-C12-N13 -6°; C12-N13-O14-H44 180°; C15-C16-C17-O18 -58° | 0.00
- 2: C1-C2-C3-C4 -70°; C6-C7-O8-C9 69°; C7-C10-C12-N13 117°; C12-N13-O14-H44 -179°; C15-C16-C17-O18 -56° | 0.99
- 3: C1-C2-C3-C4 55°; C6-C7-O8-C9 69°; C7-C10-C12-N13 -115°; C12-N13-O14-H44 179°; C15-C16-C17-O18 46°; hydrogen bond O18-H···N23 2.13 Å | 1.22
- 4: C1-C2-C3-C4 75°; C6-C7-O8-C9 85°; C7-C10-C12-N13 -129°; C12-N13-O14-H44 -178°; C15-C16-C17-O18 61°; hydrogen bond O18-H···N20 2.11 Å | 1.80

NCc1ccc(-c2ccccc2)o1

- 1: H14-N1-C2-C3 -59°; N1-C2-C3-C4 -112°; C5-C6-C7-C8 3° | 0.00
- 2: H14-N1-C2-C3 60°; N1-C2-C3-C4 0°; C5-C6-C7-C8 175° | 0.67
- 3: H14-N1-C2-C3 68°; N1-C2-C3-C4 16°; C5-C6-C7-C8 -8° | 1.03
- 4: H14-N1-C2-C3 -174°; N1-C2-C3-C4 -112°; C5-C6-C7-C8 -170° | 1.34

C=CCNC(=S)NCCl

- 1: C1-C2-C3-N4 -120°; C2-C3-N4-C5 -87°; C3-N4-C5-S6 -3°; N4-C5-N7-C8 5°; C5-N7-C8-Cl9 -75° | 0.00
- 2: C1-C2-C3-N4 -9°; C2-C3-N4-C5 168°; C3-N4-C5-S6 -3°; N4-C5-N7-C8 7°; C5-N7-C8-Cl9 -75° | 0.65
- 3: C1-C2-C3-N4 119°; C2-C3-N4-C5 166°; C3-N4-C5-S6 1°; N4-C5-N7-C8 -3°; C5-N7-C8-Cl9 74° | 0.80
- 4: C1-C2-C3-N4 122°; C2-C3-N4-C5 104°; C3-N4-C5-S6 3°; N4-C5-N7-C8 7°; C5-N7-C8-Cl9 -75° | 0.82
- 5: C1-C2-C3-N4 -3°; C2-C3-N4-C5 -81°; C3-N4-C5-S6 -170°; N4-C5-N7-C8 175°; C5-N7-C8-Cl9 174° | 1.93

N#CCCC(=N)OC[C@H]1CO1

- 1: C2-C3-C4-C5 65°; C3-C4-C5-N6 -114°; C4-C5-O7-C8 -175°; C5-O7-C8-C9 -180°; O7-C8-C9-C10 -146° | 0.00
- 2: C2-C3-C4-C5 -179°; C3-C4-C5-N6 127°; C4-C5-O7-C8 -178°; C5-O7-C8-C9 -179°; O7-C8-C9-C10 -150° | 0.11
- 3: C2-C3-C4-C5 -59°; C3-C4-C5-N6 133°; C4-C5-O7-C8 178°; C5-O7-C8-C9 -175°; O7-C8-C9-C10 96° | 0.54
- 4: C2-C3-C4-C5 -180°; C3-C4-C5-N6 -121°; C4-C5-O7-C8 -179°; C5-O7-C8-C9 -85°; O7-C8-C9-C10 106° | 0.57
- 5: C2-C3-C4-C5 -66°; C3-C4-C5-N6 117°; C4-C5-O7-C8 175°; C5-O7-C8-C9 -179°; O7-C8-C9-C10 -21° | 0.63

C#Cc1conc1Nc1cccnn1

- 1: N6-C7-N8-C9 0°; C7-N8-C9-C10 0° | 0.00
- 2: N6-C7-N8-C9 -130°; C7-N8-C9-C10 -1° | 4.62
- 3: N6-C7-N8-C9 -129°; C7-N8-C9-C10 -179° | 5.73

NC(=O)[C@@H]1CC[C@H](S)CC1

- 1: H11-N1-C2-O3 -8°; N1-C2-C4-C5 179°; C6-C7-S8-H19 -58°; C2 on C4 axial; S8 on C7 equatorial | 0.00
- 2: H11-N1-C2-O3 9°; N1-C2-C4-C5 -51°; C6-C7-S8-H19 58°; C2 on C4 axial; S8 on C7 equatorial | 0.51
- 3: H11-N1-C2-O3 9°; N1-C2-C4-C5 -49°; C6-C7-S8-H19 -177°; C2 on C4 axial; S8 on C7 equatorial | 0.56
- 4: H11-N1-C2-O3 3°; N1-C2-C4-C5 -115°; C6-C7-S8-H19 171°; C2 on C4 equatorial; S8 on C7 axial | 0.76
- 5: H11-N1-C2-O3 -2°; N1-C2-C4-C5 62°; C6-C7-S8-H19 63°; C2 on C4 equatorial; S8 on C7 axial | 0.95